Relaxed molecules, calculated positions (nm). Atoms in the order of the SMILES, hydrogens last

CS[C@@H](CC=O)C[S@@](C)=O:

Bonds of each atom but hydrogen, with their lengths:
C1: S2 0.1805, H11 0.1087, H12 0.1087, H13 0.1086
S2: C1 0.1805, C3 0.1819
C3: S2 0.1819, C4 0.1522, C7 0.1531, H14 0.1092
C4: C3 0.1522, C5 0.1503, H15 0.1091, H16 0.1094
C5: C4 0.1503, O6 0.1209, H17 0.1104
O6: C5 0.1209
C7: C3 0.1531, S8 0.1804, H18 0.1091, H19 0.1091
S8: C7 0.1804, C9 0.1793, O10 0.1489
C9: S8 0.1793, H20 0.1087, H21 0.1088, H22 0.1089
O10: S8 0.1489

Angles: C1–S2–C3 104°, S2–C3–C4 113°, S2–C3–C7 114°, C4–C3–C7 114°, C3–C4–C5 113°, C4–C5–O6 125°, C3–C7–S8 114°, C7–S8–C9 96°, C7–S8–O10 107°, C9–S8–O10 107°

C1: at (-0.1796, 0.1214, 0.1730)
S2: at (-0.2368, 0.0562, 0.0147)
C3: at (-0.0845, 0.0397, -0.0834)
C4: at (0.0088, 0.1590, -0.0683)
C5: at (0.1118, 0.1683, -0.1774)
O6: at (0.1180, 0.0945, -0.2729)
C7: at (-0.0149, -0.0956, -0.0661)
S8: at (0.0364, -0.1304, 0.1033)
C9: at (0.1244, -0.2817, 0.0642)
O10: at (0.1395, -0.0292, 0.1395)
H11: at (-0.1315, 0.2181, 0.1609)
H12: at (-0.2698, 0.1345, 0.2322)
H13: at (-0.1129, 0.0530, 0.2246)
H14: at (-0.1223, 0.0401, -0.1858)
H15: at (0.0621, 0.1568, 0.0269)
H16: at (-0.0484, 0.2522, -0.0711)
H17: at (0.1843, 0.2508, -0.1659)
H18: at (-0.0834, -0.1759, -0.0937)
H19: at (0.0741, -0.1002, -0.1291)
H20: at (0.1687, -0.3168, 0.1571)
H21: at (0.0543, -0.3556, 0.0259)
H22: at (0.2022, -0.2593, -0.0086)

C(=N/CC1CC1)/C1CCC1:

Bonds of each atom but hydrogen, with their lengths:
C1: N2 0.1272, C7 0.1496, H11 0.1091
N2: C1 0.1272, C3 0.1458
C3: N2 0.1458, C4 0.1508, H12 0.1094, H13 0.1095
C4: C3 0.1508, C5 0.1499, C6 0.1499, H14 0.1082
C5: C4 0.1499, C6 0.1507, H15 0.1080, H16 0.1079
C6: C4 0.1499, C5 0.1507, H17 0.1080, H18 0.1078
C7: C1 0.1496, C8 0.1544, C10 0.1556, H19 0.1092
C8: C7 0.1544, C9 0.1543, H20 0.1087, H21 0.1091
C9: C8 0.1543, C10 0.1543, H22 0.1087, H23 0.1089
C10: C7 0.1556, C9 0.1543, H24 0.1087, H25 0.1090

Angles: N2–C1–C7 127°, C1–N2–C3 118°, N2–C3–C4 111°, C3–C4–C5 120°, C3–C4–C6 120°, C5–C4–C6 60°, C4–C5–C6 60°, C4–C6–C5 60°, C1–C7–C8 118°, C1–C7–C10 118°, C8–C7–C10 88°, C7–C8–C9 89°, C8–C9–C10 88°, C7–C10–C9 88°

C1: at (0.0579, 0.0288, 0.1045)
N2: at (0.1133, -0.0254, 0.0037)
C3: at (0.0416, -0.0216, -0.1232)
C4: at (0.1207, -0.0884, -0.2328)
C5: at (0.2701, -0.0771, -0.2357)
C6: at (0.2048, -0.2088, -0.2026)
C7: at (-0.0758, 0.0957, 0.1095)
C8: at (-0.1208, 0.1599, 0.2425)
C9: at (-0.2637, 0.1089, 0.2143)
C10: at (-0.2030, 0.0063, 0.1164)
H11: at (0.1130, 0.0239, 0.1985)
H12: at (-0.0553, -0.0713, -0.1123)
H13: at (0.0212, 0.0823, -0.1513)
H14: at (0.0709, -0.0879, -0.3289)
H15: at (0.3184, -0.0667, -0.3317)
H16: at (0.3164, -0.0245, -0.1536)
H17: at (0.2096, -0.2399, -0.0993)
H18: at (0.2089, -0.2877, -0.2760)
H19: at (-0.0859, 0.1667, 0.0271)
H20: at (-0.1056, 0.2668, 0.2553)
H21: at (-0.0762, 0.1071, 0.3269)
H22: at (-0.3216, 0.0710, 0.2981)
H23: at (-0.3224, 0.1837, 0.1613)
H24: at (-0.2557, -0.0136, 0.0234)
H25: at (-0.1808, -0.0882, 0.1660)

C=CCC(=O)/C=C/[C@@H](O)S:

Bonds of each atom but hydrogen, with their lengths:
C1: C2 0.1332, H11 0.1080, H12 0.1082
C2: C1 0.1332, C3 0.1502, H13 0.1084
C3: C2 0.1502, C4 0.1518, H14 0.1089, H15 0.1091
C4: C3 0.1518, O5 0.1214, C6 0.1486
O5: C4 0.1214
C6: C4 0.1486, C7 0.1334, H16 0.1081
C7: C6 0.1334, C8 0.1488, H17 0.1083
C8: C7 0.1488, O9 0.1403, S10 0.1826, H18 0.1095
O9: C8 0.1403, H19 0.0960
S10: C8 0.1826, H20 0.1338

Angles: C1–C2–C3 124°, C2–C3–C4 110°, C3–C4–O5 122°, C3–C4–C6 116°, O5–C4–C6 122°, C4–C6–C7 120°, C6–C7–C8 124°, C7–C8–O9 110°, C7–C8–S10 110°, O9–C8–S10 113°

C1: at (0.2557, -0.1102, 0.1444)
C2: at (0.1400, -0.0864, 0.2059)
C3: at (0.0762, 0.0491, 0.2166)
C4: at (-0.0540, 0.0514, 0.1386)
O5: at (-0.1618, 0.0507, 0.1945)
C6: at (-0.0409, 0.0517, -0.0094)
C7: at (-0.1496, 0.0559, -0.0867)
C8: at (-0.1464, 0.0564, -0.2355)
O9: at (-0.0141, 0.0700, -0.2803)
S10: at (-0.2283, -0.0930, -0.3011)
H11: at (0.2966, -0.2100, 0.1386)
H12: at (0.3126, -0.0302, 0.0989)
H13: at (0.0850, -0.1685, 0.2504)
H14: at (0.0526, 0.0728, 0.3202)
H15: at (0.1437, 0.1247, 0.1762)
H16: at (0.0580, 0.0497, -0.0529)
H17: at (-0.2476, 0.0576, -0.0406)
H18: at (-0.2098, 0.1374, -0.2729)
H19: at (-0.0131, 0.0505, -0.3743)
H20: at (-0.1550, -0.1795, -0.2300)

C#C/C=C(/O)CC=C:

Bonds of each atom but hydrogen, with their lengths:
C1: C2 0.1209, H9 0.1060
C2: C1 0.1209, C3 0.1420
C3: C2 0.1420, C4 0.1342, H10 0.1082
C4: C3 0.1342, O5 0.1359, C6 0.1501
O5: C4 0.1359, H11 0.0964
C6: C4 0.1501, C7 0.1501, H12 0.1092, H13 0.1089
C7: C6 0.1501, C8 0.1333, H14 0.1084
C8: C7 0.1333, H15 0.1084, H16 0.1080

Angles: C1–C2–C3 179°, C2–C3–C4 123°, C3–C4–O5 119°, C3–C4–C6 125°, O5–C4–C6 116°, C4–C6–C7 111°, C6–C7–C8 124°

C1: at (0.1356, 0.3035, 0.1249)
C2: at (0.1435, 0.1829, 0.1208)
C3: at (0.1563, 0.0415, 0.1170)
C4: at (0.0632, -0.0389, 0.0633)
O5: at (0.0825, -0.1733, 0.0679)
C6: at (-0.0653, 0.0070, 0.0008)
C7: at (-0.0842, -0.0548, -0.1347)
C8: at (-0.1729, -0.1509, -0.1605)
H9: at (0.1285, 0.4092, 0.1287)
H10: at (0.2447, -0.0032, 0.1605)
H11: at (0.0204, -0.2148, 0.0070)
H12: at (-0.1479, -0.0225, 0.0659)
H13: at (-0.0641, 0.1157, -0.0055)
H14: at (-0.0176, -0.0207, -0.2131)
H15: at (-0.2409, -0.1863, -0.0839)
H16: at (-0.1817, -0.1946, -0.2589)

C=C[C@@H](N/C=C/C(=O)O)c1cccs1:

Bonds of each atom but hydrogen, with their lengths:
C1: C2 0.1331, H15 0.1082, H16 0.1080
C2: C1 0.1331, C3 0.1503, H17 0.1085
C3: C2 0.1503, N4 0.1455, C10 0.1505, H18 0.1096
N4: C3 0.1455, C5 0.1362, H19 0.1004
C5: N4 0.1362, C6 0.1348, H20 0.1082
C6: C5 0.1348, C7 0.1457, H21 0.1078
C7: C6 0.1457, O8 0.1212, O9 0.1355
O8: C7 0.1212
O9: C7 0.1355, H22 0.0966
C10: C3 0.1505, C11 0.1366, S14 0.1719
C11: C10 0.1366, C12 0.1422, H23 0.1080
C12: C11 0.1422, C13 0.1366, H24 0.1079
C13: C12 0.1366, S14 0.1713, H25 0.1076
S14: C10 0.1719, C13 0.1713

Angles: C1–C2–C3 123°, C2–C3–N4 109°, C2–C3–C10 111°, N4–C3–C10 111°, C3–N4–C5 122°, N4–C5–C6 127°, C5–C6–C7 118°, C6–C7–O8 127°, C6–C7–O9 112°, O8–C7–O9 122°, C3–C10–C11 128°, C3–C10–S14 121°, C11–C10–S14 111°, C10–C11–C12 113°, C11–C12–C13 112°, C12–C13–S14 112°, C10–S14–C13 92°

C1: at (0.3153, -0.0588, -0.1690)
C2: at (0.2178, -0.1101, -0.0943)
C3: at (0.0908, -0.0364, -0.0622)
N4: at (-0.0204, -0.1065, -0.1246)
C5: at (-0.1434, -0.0494, -0.1374)
C6: at (-0.1869, 0.0630, -0.0770)
C7: at (-0.3239, 0.1054, -0.1026)
O8: at (-0.4047, 0.0507, -0.1745)
O9: at (-0.3546, 0.2187, -0.0349)
C10: at (0.0720, -0.0251, 0.0867)
C11: at (0.1117, 0.0772, 0.1680)
C12: at (0.0847, 0.0519, 0.3053)
C13: at (0.0252, -0.0695, 0.3247)
S14: at (0.0010, -0.1529, 0.1771)
H15: at (0.3072, 0.0405, -0.2112)
H16: at (0.4056, -0.1144, -0.1892)
H17: at (0.2270, -0.2093, -0.0514)
H18: at (0.0977, 0.0654, -0.1023)
H19: at (0.0050, -0.1726, -0.1958)
H20: at (-0.2122, -0.1028, -0.2016)
H21: at (-0.1267, 0.1214, -0.0092)
H22: at (-0.4463, 0.2384, -0.0581)
H23: at (0.1583, 0.1672, 0.1307)
H24: at (0.1072, 0.1208, 0.3852)
H25: at (-0.0077, -0.1132, 0.4174)

O=[N+]([O-])[C@@H]1CC[C@H]1Cl:

Bonds of each atom but hydrogen, with their lengths:
O1: N2 0.1222
N2: O1 0.1222, O3 0.1220, C4 0.1488
O3: N2 0.1220
C4: N2 0.1488, C5 0.1539, C7 0.1527, H9 0.1083
C5: C4 0.1539, C6 0.1547, H10 0.1087, H11 0.1085
C6: C5 0.1547, C7 0.1536, H12 0.1084, H13 0.1088
C7: C4 0.1527, C6 0.1536, Cl8 0.1766, H14 0.1086
Cl8: C7 0.1766

Angles: O1–N2–O3 126°, O1–N2–C4 117°, O3–N2–C4 117°, N2–C4–C5 117°, N2–C4–C7 116°, C5–C4–C7 88°, C4–C5–C6 88°, C5–C6–C7 87°, C4–C7–C6 88°, C4–C7–Cl8 118°, C6–C7–Cl8 119°

O1: at (-0.0846, -0.1077, 0.2015)
N2: at (-0.0374, 0.0044, 0.1899)
O3: at (-0.0262, 0.0863, 0.2796)
C4: at (0.0082, 0.0447, 0.0541)
C5: at (-0.0963, 0.0386, -0.0587)
C6: at (0.0160, -0.0143, -0.1511)
C7: at (0.0896, -0.0584, -0.0237)
Cl8: at (0.2656, -0.0449, -0.0176)
H9: at (0.0576, 0.1406, 0.0642)
H10: at (-0.1701, -0.0382, -0.0371)
H11: at (-0.1449, 0.1320, -0.0849)
H12: at (-0.0084, -0.0915, -0.2232)
H13: at (0.0691, 0.0671, -0.2000)
H14: at (0.0618, -0.1589, 0.0066)

C[Si](C)(C)[C@@H](O)CC(=O)CCCO:

Bonds of each atom but hydrogen, with their lengths:
C1: Si2 0.1865, H14 0.1092, H15 0.1089, H16 0.1090
Si2: C1 0.1865, C3 0.1871, C4 0.1863, C5 0.1894
C3: Si2 0.1871, H17 0.1092, H18 0.1091, H19 0.1090
C4: Si2 0.1863, H20 0.1091, H21 0.1092, H22 0.1090
C5: Si2 0.1894, O6 0.1433, C7 0.1520, H23 0.1098
O6: C5 0.1433, H24 0.0962
C7: C5 0.1520, C8 0.1512, H25 0.1094, H26 0.1096
C8: C7 0.1512, O9 0.1217, C10 0.1510
O9: C8 0.1217
C10: C8 0.1510, C11 0.1519, H27 0.1090, H28 0.1095
C11: C10 0.1519, C12 0.1513, H29 0.1092, H30 0.1091
C12: C11 0.1513, O13 0.1427, H31 0.1091, H32 0.1092
O13: C12 0.1427, H33 0.0958

Angles: C1–Si2–C3 111°, C1–Si2–C4 110°, C1–Si2–C5 109°, C3–Si2–C4 111°, C3–Si2–C5 108°, C4–Si2–C5 108°, Si2–C5–O6 106°, Si2–C5–C7 114°, O6–C5–C7 111°, C5–C7–C8 113°, C7–C8–O9 122°, C7–C8–C10 117°, O9–C8–C10 122°, C8–C10–C11 114°, C10–C11–C12 113°, C11–C12–O13 108°

C1: at (0.0694, -0.3098, 0.1747)
Si2: at (0.1777, -0.1740, 0.1067)
C3: at (0.2182, -0.0493, 0.2402)
C4: at (0.3337, -0.2453, 0.0340)
C5: at (0.0837, -0.0852, -0.0317)
O6: at (0.0501, -0.1855, -0.1283)
C7: at (-0.0407, -0.0114, 0.0151)
C8: at (-0.1149, 0.0580, -0.0969)
O9: at (-0.0737, 0.0559, -0.2114)
C10: at (-0.2438, 0.1274, -0.0599)
C11: at (-0.2940, 0.2247, -0.1652)
C12: at (-0.2038, 0.3451, -0.1813)
O13: at (-0.1927, 0.4085, -0.0539)
H14: at (-0.0199, -0.2698, 0.2231)
H15: at (0.0375, -0.3759, 0.0943)
H16: at (0.1230, -0.3693, 0.2487)
H17: at (0.2744, 0.0352, 0.1998)
H18: at (0.2789, -0.0948, 0.3186)
H19: at (0.1279, -0.0102, 0.2872)
H20: at (0.3902, -0.3013, 0.1086)
H21: at (0.3985, -0.1665, -0.0049)
H22: at (0.3095, -0.3125, -0.0483)
H23: at (0.1512, -0.0117, -0.0776)
H24: at (0.0166, -0.1380, -0.2049)
H25: at (-0.0154, 0.0648, 0.0894)
H26: at (-0.1107, -0.0799, 0.0642)
H27: at (-0.2306, 0.1776, 0.0360)
H28: at (-0.3173, 0.0480, -0.0429)
H29: at (-0.3938, 0.2590, -0.1372)
H30: at (-0.3017, 0.1743, -0.2616)
H31: at (-0.1056, 0.3138, -0.2172)
H32: at (-0.2470, 0.4138, -0.2544)
H33: at (-0.1350, 0.4844, -0.0629)

CO[C@@](O)(CNC(C)=O)S(C)(=O)=O:

Bonds of each atom but hydrogen, with their lengths:
C1: O2 0.1425, H14 0.1087, H15 0.1085, H16 0.1091
O2: C1 0.1425, C3 0.1390
C3: O2 0.1390, O4 0.1374, C5 0.1538, S10 0.1853
O4: C3 0.1374, H17 0.0979
C5: C3 0.1538, N6 0.1447, H18 0.1090, H19 0.1086
N6: C5 0.1447, C7 0.1353, H20 0.1006
C7: N6 0.1353, C8 0.1499, O9 0.1229
C8: C7 0.1499, H21 0.1089, H22 0.1086, H23 0.1087
O9: C7 0.1229
S10: C3 0.1853, C11 0.1762, O12 0.1440, O13 0.1437
C11: S10 0.1762, H24 0.1086, H25 0.1084, H26 0.1088
O12: S10 0.1440
O13: S10 0.1437

Angles: C1–O2–C3 115°, O2–C3–O4 110°, O2–C3–C5 112°, O2–C3–S10 103°, O4–C3–C5 114°, O4–C3–S10 109°, C5–C3–S10 107°, C3–C5–N6 114°, C5–N6–C7 121°, N6–C7–C8 116°, N6–C7–O9 122°, C8–C7–O9 122°, C3–S10–C11 103°, C3–S10–O12 107°, C3–S10–O13 108°, C11–S10–O12 110°, C11–S10–O13 108°, O12–S10–O13 119°

C1: at (-0.0545, -0.2814, 0.1319)
O2: at (-0.0918, -0.1965, 0.0237)
C3: at (-0.0385, -0.0683, 0.0300)
O4: at (-0.0816, -0.0047, 0.1439)
C5: at (0.1142, -0.0680, 0.0120)
N6: at (0.1685, 0.0575, -0.0354)
C7: at (0.1651, 0.1690, 0.0411)
C8: at (0.2067, 0.2966, -0.0257)
O9: at (0.1274, 0.1656, 0.1580)
S10: at (-0.1117, 0.0149, -0.1185)
C11: at (-0.2801, -0.0368, -0.1153)
O12: at (-0.0464, -0.0394, -0.2348)
O13: at (-0.1078, 0.1568, -0.0964)
H14: at (-0.0759, -0.2336, 0.2272)
H15: at (-0.1145, -0.3712, 0.1212)
H16: at (0.0511, -0.3081, 0.1265)
H17: at (-0.0155, 0.0636, 0.1674)
H18: at (0.1591, -0.0919, 0.1084)
H19: at (0.1395, -0.1450, -0.0603)
H20: at (0.1785, 0.0686, -0.1349)
H21: at (0.1158, 0.3468, -0.0586)
H22: at (0.2572, 0.3598, 0.0467)
H23: at (0.2708, 0.2797, -0.1118)
H24: at (-0.3207, -0.0131, -0.0174)
H25: at (-0.2855, -0.1430, -0.1363)
H26: at (-0.3292, 0.0220, -0.1925)